**Effects of one substituent (computed, isolated molecules, 298.15 K, ±0.6 kcal/mol)**

Addition of hydrogen cyanide to the carbonyl group with C#N:

{"substituent": "methylthio", "molecule": "CSC(O)CC(=O)CCN", "product": "CSC(O)CC(O)(C#N)CCN", "reaction_enthalpy_kcal_per_mol": -9.9}
{"substituent": "H", "molecule": "NCCC(=O)CCO", "product": "N#CC(O)(CCN)CCO", "reaction_enthalpy_kcal_per_mol": -12.0}
{"substituent": "trifluoromethoxy", "molecule": "NCCC(=O)CC(O)OC(F)(F)F", "product": "N#CC(O)(CCN)CC(O)OC(F)(F)F", "reaction_enthalpy_kcal_per_mol": -12.9}
{"substituent": "benzyl", "molecule": "NCCC(=O)CC(O)Cc1ccccc1", "product": "N#CC(O)(CCN)CC(O)Cc1ccccc1", "reaction_enthalpy_kcal_per_mol": -12.1}
{"substituent": "4-cyanophenyl", "molecule": "N#Cc1ccc(C(O)CC(=O)CCN)cc1", "product": "N#Cc1ccc(C(O)CC(O)(C#N)CCN)cc1", "reaction_enthalpy_kcal_per_mol": -9.5}
{"substituent": "cyclobutyl", "molecule": "NCCC(=O)CC(O)C1CCC1", "product": "N#CC(O)(CCN)CC(O)C1CCC1", "reaction_enthalpy_kcal_per_mol": -10.1}

Bond dissociation enthalpy:

{"substituent": "mercapto", "molecule": "C=CCC(O)S", "product": "C=CC[CH]S + [OH]", "bond_dissociation_enthalpy_kcal_per_mol": 90.9}
{"substituent": "aminomethyl", "molecule": "C=CCC(O)CN", "product": "C=CC[CH]CN + [OH]", "bond_dissociation_enthalpy_kcal_per_mol": 98.6}
{"substituent": "carboxymethyl", "molecule": "C=CCC(O)CC(=O)O", "product": "C=CC[CH]CC(=O)O + [OH]", "bond_dissociation_enthalpy_kcal_per_mol": 98.2}
{"substituent": "acetyl", "molecule": "C=CCC(O)C(C)=O", "product": "C=CC[CH]C(C)=O + [OH]", "bond_dissociation_enthalpy_kcal_per_mol": 90.1}
{"substituent": "cyano", "molecule": "C=CCC(O)C#N", "product": "C=CC[CH]C#N + [OH]", "bond_dissociation_enthalpy_kcal_per_mol": 86.3}
{"substituent": "H", "molecule": "C=CCCO", "product": "[CH2]CC=C + [OH]", "bond_dissociation_enthalpy_kcal_per_mol": 95.5}
{"substituent": "trimethylsilyl", "molecule": "C=CCC(O)[Si](C)(C)C", "product": "C=CC[CH][Si](C)(C)C + [OH]", "bond_dissociation_enthalpy_kcal_per_mol": 90.7}
{"substituent": "bromo", "molecule": "C=CCC(O)Br", "product": "C=CC[CH]Br + [OH]", "bond_dissociation_enthalpy_kcal_per_mol": 98.0}
{"substituent": "2-oxopropyl", "molecule": "C=CCC(O)CC(C)=O", "product": "C=CC[CH]CC(C)=O + [OH]", "bond_dissociation_enthalpy_kcal_per_mol": 98.5}
{"substituent": "fluoromethyl", "molecule": "C=CCC(O)CF", "product": "C=CC[CH]CF + [OH]", "bond_dissociation_enthalpy_kcal_per_mol": 97.2}

Oxidation of the sulfur atom with hydrogen peroxide with OO:

{"substituent": "formyl", "molecule": "Nc1ccc(CSCC=O)cc1", "product": "Nc1ccc(CS(=O)CC=O)cc1 + O", "reaction_enthalpy_kcal_per_mol": -50.2}
{"substituent": "4-methoxyphenyl", "molecule": "COc1ccc(CSCc2ccc(N)cc2)cc1", "product": "COc1ccc(CS(=O)Cc2ccc(N)cc2)cc1 + O", "reaction_enthalpy_kcal_per_mol": -52.7}
{"substituent": "H", "molecule": "CSCc1ccc(N)cc1", "product": "CS(=O)Cc1ccc(N)cc1 + O", "reaction_enthalpy_kcal_per_mol": -53.2}
{"substituent": "carboxy", "molecule": "Nc1ccc(CSCC(=O)O)cc1", "product": "Nc1ccc(CS(=O)CC(=O)O)cc1 + O", "reaction_enthalpy_kcal_per_mol": -52.6}
{"substituent": "4-chlorophenyl", "molecule": "Nc1ccc(CSCc2ccc(Cl)cc2)cc1", "product": "Nc1ccc(CS(=O)Cc2ccc(Cl)cc2)cc1 + O", "reaction_enthalpy_kcal_per_mol": -52.4}
{"substituent": "tert-butyl", "molecule": "CC(C)(C)CSCc1ccc(N)cc1", "product": "CC(C)(C)CS(=O)Cc1ccc(N)cc1 + O", "reaction_enthalpy_kcal_per_mol": -52.2}
{"substituent": "trimethylsilyl", "molecule": "C[Si](C)(C)CSCc1ccc(N)cc1", "product": "C[Si](C)(C)CS(=O)Cc1ccc(N)cc1 + O", "reaction_enthalpy_kcal_per_mol": -54.5}